Computed reaction enthalpies from bond strengths (isolated molecules, 298.15 K, bond dissociation enthalpies in kJ/mol, from a machine-learned potential, ±2 kJ/mol)

CC(=O)NCOC(=O)c1cccc(CO)c1 + water (O) -> CC(=O)NCOC(=O)c1cccc(O)c1 + methanol (CO)
Broken: C-C in CC(=O)NCOC(=O)c1cccc(CO)c1 416.1, O-H in water (O) 496.4
Formed: C-O in CC(=O)NCOC(=O)c1cccc(O)c1 468.0, C-H in methanol (CO) 401.6
ΔH = 912.5 - 869.6 = 42.9 kJ/mol

CN=CC(N)=O + ammonia (N) -> NCN=CC(N)=O + hydrogen ([H][H])
Broken: C-H in CN=CC(N)=O 363.8, N-H in ammonia (N) 448.6
Formed: C-N in NCN=CC(N)=O 311.2, H-H in hydrogen ([H][H]) 435.4
ΔH = 812.4 - 746.6 = 65.8 kJ/mol